# Computed vibrations (gas phase, harmonic)

## CCO/C(=N/c1ccc(C(=O)O)c(C(=O)OC)c1)c1nccnn1, C15H14N4O5

Frequencies (harmonic, cm-1): 18, 25, 27, 42, 44, 73, 78, 92, 97, 102, 118, 131, 156, 166, 206, 221, 240, 260, 275, 292, 295, 327, 336, 362, 371, 386, 417, 452, 482, 551, 580, 590, 594, 633, 667, 675, 701, 720, 727, 764, 792, 801, 808, 818, 830, 862, 868, 881, 912, 917, 961, 990, 1004, 1016, 1029, 1061, 1074, 1081, 1106, 1143, 1148, 1162, 1171, 1184, 1187, 1215, 1223, 1228, 1281, 1295, 1302, 1316, 1344, 1361, 1383, 1392, 1410, 1432, 1443, 1470, 1478, 1495, 1496, 1506, 1507, 1525, 1538, 1573, 1591, 1616, 1648, 1708, 1784, 1792, 3054, 3065, 3066, 3110, 3135, 3144, 3151, 3182, 3185, 3189, 3204, 3214, 3222, 3780
Zero-point energy: 7.758 eV
Entropy at 298.15 K (vibrations below 60 cm^-1 counted as 60): 660.0 J/(mol K)
Rotational constants (GHz): 0.384, 0.153, 0.132

## CCOC(=O)[C@]1(Cl)CCC[C@H]1C(C)=O, C10H15ClO3

Frequencies (harmonic, cm-1): 25, 39, 74, 81, 85, 93, 131, 154, 170, 199, 222, 260, 271, 303, 323, 333, 383, 413, 480, 552, 595, 642, 730, 736, 770, 801, 816, 867, 885, 904, 924, 946, 974, 1001, 1018, 1042, 1065, 1078, 1112, 1146, 1165, 1188, 1196, 1205, 1235, 1266, 1267, 1306, 1311, 1338, 1348, 1354, 1371, 1399, 1405, 1437, 1471, 1485, 1486, 1493, 1496, 1507, 1514, 1527, 1768, 1786, 3042, 3054, 3055, 3070, 3082, 3088, 3109, 3115, 3117, 3118, 3135, 3137, 3144, 3153, 3166
Zero-point energy: 6.543 eV
Entropy at 298.15 K (vibrations below 60 cm^-1 counted as 60): 521.1 J/(mol K)
Rotational constants (GHz): 1.109, 0.407, 0.370

## CCOC(=O)[C@]1(Cl)CCC[C@@H]1C(C)=O, C10H15ClO3

Frequencies (harmonic, cm-1): 45, 48, 57, 71, 114, 120, 142, 158, 174, 182, 209, 228, 281, 309, 318, 347, 377, 446, 502, 569, 573, 643, 698, 755, 773, 792, 815, 837, 881, 896, 913, 950, 981, 989, 1016, 1028, 1063, 1086, 1117, 1129, 1166, 1198, 1205, 1216, 1234, 1241, 1280, 1305, 1332, 1338, 1345, 1358, 1372, 1399, 1406, 1430, 1473, 1485, 1486, 1493, 1496, 1501, 1512, 1517, 1769, 1805, 3042, 3050, 3060, 3076, 3079, 3086, 3100, 3112, 3114, 3126, 3128, 3137, 3146, 3156, 3164
Zero-point energy: 6.545 eV
Entropy at 298.15 K (vibrations below 60 cm^-1 counted as 60): 518.9 J/(mol K)
Rotational constants (GHz): 0.802, 0.577, 0.429

## CCOC(=O)[C@]1(F)C[C@H](NS(=O)(=O)[C@@H]2C[C@@H]2S(C)(=O)=O)[C@H](S)[C@@H]1F, C12H19F2NO6S3

Frequencies (harmonic, cm-1): 14, 16, 31, 36, 47, 52, 81, 94, 107, 116, 127, 140, 162, 181, 186, 191, 201, 214, 227, 230, 233, 245, 269, 290, 307, 313, 341, 348, 376, 390, 419, 435, 442, 468, 481, 501, 519, 524, 540, 551, 571, 600, 677, 694, 705, 749, 786, 790, 820, 841, 855, 858, 868, 884, 914, 933, 952, 961, 972, 985, 991, 1000, 1019, 1042, 1043, 1082, 1092, 1100, 1119, 1125, 1128, 1130, 1168, 1179, 1185, 1206, 1209, 1215, 1242, 1264, 1273, 1288, 1315, 1331, 1335, 1342, 1358, 1358, 1362, 1367, 1376, 1389, 1398, 1411, 1432, 1458, 1474, 1479, 1487, 1496, 1499, 1504, 1515, 1802, 2713, 3052, 3059, 3074, 3081, 3091, 3129, 3131, 3138, 3140, 3142, 3158, 3159, 3164, 3174, 3182, 3184, 3256, 3531
Zero-point energy: 8.865 eV
Entropy at 298.15 K (vibrations below 60 cm^-1 counted as 60): 711.3 J/(mol K)
Rotational constants (GHz): 0.269, 0.138, 0.109

## CCOC(=O)[C@]1(F)C[C@@H](NS(=O)(=O)[C@H]2C[C@H]2S(C)(=O)=O)[C@@H](S)[C@@H]1F, C12H19F2NO6S3

Frequencies (harmonic, cm-1): 9, 15, 21, 36, 53, 62, 83, 98, 102, 113, 138, 143, 160, 176, 191, 194, 200, 228, 235, 249, 262, 275, 280, 296, 314, 330, 341, 349, 365, 390, 405, 436, 444, 468, 489, 492, 517, 528, 547, 563, 595, 605, 657, 695, 717, 731, 756, 781, 790, 807, 853, 857, 877, 896, 933, 940, 944, 966, 986, 988, 990, 1030, 1034, 1045, 1064, 1068, 1090, 1104, 1128, 1129, 1135, 1143, 1165, 1175, 1181, 1195, 1204, 1212, 1224, 1262, 1280, 1290, 1314, 1330, 1330, 1341, 1350, 1358, 1360, 1370, 1373, 1395, 1409, 1416, 1431, 1456, 1473, 1478, 1485, 1492, 1496, 1504, 1516, 1802, 2705, 3044, 3053, 3063, 3089, 3090, 3103, 3131, 3135, 3137, 3157, 3158, 3161, 3166, 3173, 3188, 3193, 3255, 3486
Zero-point energy: 8.870 eV
Entropy at 298.15 K (vibrations below 60 cm^-1 counted as 60): 706.8 J/(mol K)
Rotational constants (GHz): 0.408, 0.101, 0.093